Computed positions (Å), displacements from the relaxed shape (Å), forces (eV/Å, ±0.009) and work on the way back, half of force times distance (eV), distorted molecules. Atoms in the order of the SMILES, hydrogens last

Cl/C=C/c1ccncc1:

atom x y z dx dy dz Fx Fy Fz work
Cl1 -0.637 -3.719 1.977 -0.014 -0.020 0.035 0.344 0.745 -0.788 0.024
C2 -0.186 -2.431 0.840 -0.002 0.006 -0.018 -0.693 -0.332 1.160 0.011
C3 -0.489 -1.155 1.121 -0.021 0.004 0.013 1.163 -1.038 -1.787 0.026
C4 -0.121 -0.063 0.223 -0.001 -0.025 -0.007 0.014 1.818 0.522 0.025
C5 -0.435 1.273 0.613 0.052 0.019 0.011 -0.428 -1.016 -0.328 0.023
C6 -0.130 2.340 -0.237 0.033 0.017 -0.012 -0.222 -0.339 0.547 0.010
N7 0.511 2.214 -1.397 0.020 0.017 -0.018 0.157 -0.764 -0.160 0.003
C8 0.858 0.948 -1.741 0.015 -0.007 -0.010 -0.770 0.623 1.502 0.015
C9 0.583 -0.181 -0.974 0.015 -0.006 0.005 -0.345 0.628 0.023 0.004
H10 0.305 -2.786 -0.047 -0.029 0.002 -0.027 0.054 -0.088 -0.052 0.000
H11 -0.959 -0.925 2.021 0.035 -0.011 0.000 -0.767 0.397 1.301 0.016
H12 -1.035 1.424 1.518 -0.014 -0.004 -0.008 0.420 0.102 -0.334 0.002
H13 -0.454 3.331 0.061 -0.009 0.001 0.005 0.173 0.046 -0.168 0.001
H14 1.371 0.842 -2.648 -0.005 -0.021 0.021 0.619 -0.079 -1.121 0.012
H15 0.879 -1.130 -1.341 -0.013 0.011 -0.002 0.281 -0.703 -0.316 0.005

Sum of the work: 0.177 eV. Energy above the relaxed shape: 0.177 eV

O/N=C(\C[C@@H]1CO1)c1ccncc1:

atom x y z dx dy dz Fx Fy Fz work
O1 -2.220 -2.113 0.135 0.011 0.036 0.027 -2.142 0.036 -0.879 0.023
N2 -2.081 -0.727 -0.148 -0.033 0.062 0.022 1.609 -0.244 0.594 0.028
C3 -0.874 -0.329 0.216 0.015 0.057 0.013 -1.697 -3.749 0.154 0.119
C4 0.132 -1.322 0.869 0.008 -0.037 0.013 0.246 1.046 0.499 0.015
C5 0.946 -2.123 -0.158 0.059 -0.009 -0.014 -7.125 -0.890 1.258 0.215
C6 2.248 -2.506 0.102 0.003 0.060 -0.041 3.285 -6.706 1.637 0.230
O7 1.974 -1.526 -0.720 -0.039 -0.052 0.035 2.453 5.127 -4.430 0.259
C8 -0.568 1.018 -0.047 0.024 -0.022 0.001 0.050 2.492 0.858 0.026
C9 -1.519 2.039 -0.061 0.092 0.049 0.070 -5.578 -3.358 -0.599 0.360
C10 -1.292 3.292 -0.415 -0.018 -0.022 -0.048 2.326 4.233 0.759 0.086
N11 0.032 3.796 -0.493 0.051 0.045 0.031 -2.274 -0.986 -0.775 0.092
C12 0.946 2.848 -0.452 0.000 0.015 -0.003 -3.517 -0.899 1.163 0.008
C13 0.689 1.496 -0.143 -0.030 0.014 0.067 1.439 0.520 -1.261 0.060
H14 -3.155 -2.316 -0.203 -0.028 -0.016 0.000 2.092 0.592 0.752 0.034
H15 -0.425 -2.030 1.564 -0.022 -0.075 0.028 0.771 1.050 -0.875 0.060
H16 0.876 -0.666 1.423 0.045 0.024 -0.010 -0.899 -0.946 -0.264 0.030
H17 0.263 -2.697 -0.804 -0.022 -0.004 0.029 0.609 0.036 0.082 0.006
H18 2.654 -2.310 1.048 -0.049 -0.021 -0.036 0.734 0.618 1.183 0.046
H19 2.639 -3.519 -0.319 0.015 -0.054 0.006 -0.598 1.889 0.448 0.054
H20 -2.661 1.671 -0.016 -0.019 -0.026 -0.011 2.646 0.990 0.145 0.039
H21 -2.050 4.109 -0.428 -0.002 0.041 0.000 0.487 -1.098 -0.157 0.023
H22 1.856 3.203 -0.631 -0.100 0.009 -0.045 3.965 0.916 -0.463 0.184
H23 1.485 0.813 -0.221 -0.064 0.024 -0.036 1.117 -0.667 0.171 0.047

Sum of the work: 2.043 eV. Energy above the relaxed shape: 2.008 eV

C=CC(CC(C)=O)(OC)OC:

atom x y z dx dy dz Fx Fy Fz work
C1 2.339 0.110 0.689 0.081 -0.084 -0.031 -3.880 1.838 2.020 0.266
C2 1.405 -0.386 -0.091 -0.008 0.070 -0.014 1.710 -4.078 -3.117 0.128
C3 -0.061 -0.562 0.079 0.024 -0.081 -0.008 0.222 3.283 0.861 0.134
C4 -0.715 0.202 -1.036 0.064 -0.003 0.066 1.713 0.994 -3.746 0.070
C5 -0.545 1.723 -1.307 -0.043 0.029 -0.127 0.386 -1.584 4.610 0.324
C6 0.573 2.181 -2.149 -0.007 0.033 -0.026 -0.933 -2.350 -2.066 0.009
O7 -1.136 2.424 -0.491 0.015 -0.057 0.036 -0.012 0.663 -1.399 0.044
O8 -0.514 -1.813 -0.055 0.049 -0.001 -0.069 -0.169 -4.448 0.801 0.030
C9 -0.013 -2.807 1.006 0.057 -0.146 -0.035 1.138 18.363 3.301 1.366
O10 -0.366 0.011 1.276 0.013 -0.098 -0.041 -1.367 0.955 3.546 0.128
C11 -1.845 0.136 1.850 -0.082 -0.057 0.211 0.820 -1.174 -15.601 1.646
H12 1.925 0.715 1.509 0.027 -0.039 -0.060 0.131 -0.467 0.030 -0.010
H13 3.321 0.296 0.590 -0.001 0.123 0.059 3.304 -0.269 -1.089 0.050
H14 1.682 -1.094 -1.013 -0.092 -0.075 -0.083 -0.160 1.800 1.680 0.130
H15 -1.714 0.031 -0.959 0.138 -0.021 0.041 -3.017 -0.482 0.158 0.200
H16 -0.385 -0.226 -1.990 0.059 0.074 0.017 -0.163 -0.646 0.126 0.028
H17 1.456 1.551 -1.993 -0.042 -0.043 -0.053 -0.041 0.551 0.473 0.024
H18 0.643 3.205 -2.057 -0.108 -0.009 -0.050 0.774 2.065 0.198 0.056
H19 0.305 1.919 -3.195 0.037 -0.017 -0.048 0.093 0.367 0.299 0.009
H20 -0.441 -3.541 0.979 0.081 0.091 0.109 -7.992 -14.258 -1.602 1.060
H21 0.966 -2.747 1.003 -0.050 0.004 0.004 4.633 -0.227 0.143 0.116
H22 -0.485 -2.259 2.143 -0.133 0.032 0.116 1.818 -1.655 -3.184 0.332
H23 -2.221 0.980 1.106 0.018 -0.025 0.015 0.419 -1.116 2.110 -0.034
H24 -1.712 0.435 2.698 0.096 0.035 -0.005 0.946 2.375 9.718 -0.063
H25 -2.316 -0.715 1.358 -0.046 0.035 -0.074 -0.375 -0.501 1.733 0.064

Sum of the work: 6.106 eV. Energy above the relaxed shape: 6.022 eV

NC/C=C/c1cccc(OC(F)(F)F)c1:

atom x y z dx dy dz Fx Fy Fz work
N1 3.528 2.874 0.303 0.000 0.000 0.000 -0.015 0.026 -0.005 0.000
C2 3.397 1.435 0.537 0.000 0.000 0.000 -0.002 0.015 -0.014 0.000
C3 1.997 0.912 0.426 0.000 0.000 0.000 -0.032 -0.019 -0.001 0.000
C4 1.615 0.020 -0.495 0.000 0.000 0.000 0.031 -0.049 -0.036 0.000
C5 0.265 -0.522 -0.685 0.000 0.000 0.000 -0.389 -0.218 -0.107 0.000
C6 0.082 -1.605 -1.549 0.000 0.000 0.000 -1.371 -1.713 -1.165 0.000
C7 -1.191 -2.256 -1.840 -0.015 -0.101 -0.081 1.203 8.831 7.119 0.743
C8 -2.286 -1.634 -1.107 0.000 0.000 0.000 0.936 -1.704 -1.593 0.000
C9 -2.096 -0.559 -0.252 0.000 0.000 0.000 0.265 -0.217 -0.227 0.000
O10 -3.219 0.020 0.356 0.000 0.000 0.000 0.015 -0.036 -0.097 0.000
C11 -3.525 -0.437 1.584 0.000 0.000 0.000 -0.008 -0.057 0.045 0.000
F12 -3.747 -1.752 1.599 0.000 0.000 0.000 0.001 0.019 0.002 0.000
F13 -2.560 -0.196 2.474 0.000 0.000 0.000 0.003 -0.001 -0.007 0.000
F14 -4.622 0.178 1.982 0.000 0.000 0.000 0.004 0.010 -0.008 0.000
C15 -0.856 0.008 -0.035 0.000 0.000 0.000 0.027 0.011 0.001 0.000
H16 3.103 3.117 -0.583 0.000 0.000 0.000 0.006 -0.010 0.019 0.000
H17 3.028 3.394 1.013 0.000 0.000 0.000 0.011 -0.017 -0.012 0.000
H18 3.797 1.229 1.531 0.000 0.000 0.000 -0.003 -0.004 0.006 0.000
H19 4.035 0.913 -0.177 0.000 0.000 0.000 0.007 -0.002 0.003 0.000
H20 1.276 1.314 1.132 0.000 0.000 0.000 0.003 0.002 -0.001 0.000
H21 2.369 -0.371 -1.171 0.000 0.000 0.000 -0.005 0.001 0.003 0.000
H22 0.941 -2.016 -2.062 0.000 0.000 0.000 0.208 0.118 0.057 0.000
H23 -1.295 -2.992 -2.432 0.000 0.000 0.000 -0.723 -5.117 -4.126 0.000
H24 -3.277 -2.036 -1.253 0.000 0.000 0.000 -0.169 0.123 0.134 0.000
H25 -0.776 0.859 0.624 0.000 0.000 0.000 -0.002 0.006 0.006 0.000

Sum of the work: 0.743 eV. Energy above the relaxed shape: 0.695 eV

CC(=O)O[C@@H]1CC(=O)NC1=O:

atom x y z dx dy dz Fx Fy Fz work
C1 -0.338 2.497 1.657 0.000 0.000 0.000 0.015 0.003 -0.011 0.000
C2 -0.093 1.375 0.700 0.000 0.000 0.000 -0.013 -0.018 -0.008 0.000
O3 0.460 1.453 -0.366 0.000 0.000 0.000 0.008 0.029 0.024 0.000
O4 -0.577 0.207 1.184 0.000 0.000 0.000 0.058 0.038 0.004 0.000
C5 -0.448 -0.907 0.313 0.000 0.000 0.000 0.106 -0.144 -0.301 0.000
C6 0.973 -1.401 0.052 0.000 0.000 0.000 0.565 -0.343 -0.572 0.000
C7 1.104 -1.680 -1.495 0.072 -0.037 -0.050 -9.053 4.869 6.615 0.581
O8 1.937 -2.122 -2.074 0.000 0.000 0.000 7.262 -3.879 -5.239 0.000
N9 -0.169 -1.207 -1.985 0.000 0.000 0.000 0.858 -0.467 -0.474 0.000
C10 -1.034 -0.635 -1.077 0.000 0.000 0.000 0.515 -0.267 -0.119 0.000
O11 -2.072 -0.084 -1.324 0.000 0.000 0.000 -0.103 0.054 -0.009 0.000
H12 0.149 2.284 2.606 0.000 0.000 0.000 -0.008 -0.003 -0.003 0.000
H13 -1.406 2.585 1.842 0.000 0.000 0.000 -0.008 -0.001 0.003 0.000
H14 0.047 3.418 1.236 0.000 0.000 0.000 0.002 -0.006 0.003 0.000
H15 -1.059 -1.679 0.776 0.000 0.000 0.000 0.021 0.006 -0.002 0.000
H16 1.218 -2.317 0.582 0.000 0.000 0.000 -0.007 0.010 0.092 0.000
H17 1.713 -0.645 0.301 0.000 0.000 0.000 0.011 0.012 0.042 0.000
H18 -0.333 -1.182 -2.978 0.000 0.000 0.000 -0.230 0.107 -0.044 0.000

Sum of the work: 0.581 eV. Energy above the relaxed shape: 0.540 eV